Tautomeric equilibria, computed (isolated molecules, 298.15 K, ±3 kJ/mol)

tautomer A: tautomer B | ΔH (A to B) (kJ/mol) | ΔG (A to B) (kJ/mol)
COC(=O)c1ccc2c(c1)N=CC2=C(N)O: COC(=O)c1ccc2c(C(N)=O)c[nH]c2c1 | -93 | -92
COC(=O)C1C=CC2=C(C(N)=O)C=NC2=C1: COC(=O)c1ccc2c(C(N)=O)c[nH]c2c1 | -154 | -151
COC(=O)c1ccc2c(c1)N=CC2C(N)=O: COC(=O)c1ccc2c(C(N)=O)c[nH]c2c1 | -57 | -55
COC(O)=c1ccc2c(c1)N=CC=2C(=N)O: COC(=O)c1ccc2c(C(N)=O)c[nH]c2c1 | -223 | -223